Calculated forces (±9 meV/Å), one bond to hydrogen stretched or pressed. Atoms in the order of the SMILES, hydrogens last

molecule                     bond     relaxed length (Å)  length (Å)  force on H, away from its neighbour (meV/Å)  energy above the relaxed shape (meV)
O=C(CCO)OC(=O)C[N+](=O)[O-]  C4–H16   1.087               1.000       3799                                         153
N=C(Cc1ccc(F)cc1)C1CCC1      C12–H23  1.090               1.308       -3874                                        519